**Conformers, calculated (isolated molecules, atoms numbered as in the SMILES, hydrogens last, ±0.4 kJ/mol)**

**CC(=O)CC(F)(F)F**

{"conformer": "1", "shape": "C1-C2-C4-C5 47°; C2-C4-C5-F6 50°", "delta_e_kj_per_mol": 0.0}
{"conformer": "2", "shape": "C1-C2-C4-C5 -180°; C2-C4-C5-F6 180°", "delta_e_kj_per_mol": 3.1}

**Cc1ccc(CC(=N)C(=O)O)cc1**

{"conformer": "1", "shape": "C4-C5-C6-C7 -89°; C5-C6-C7-N8 0°; C6-C7-C9-O10 0°; C7-C9-O11-H22 0°; hydrogen bond O11-H···N8 1.98 Å", "delta_e_kj_per_mol": 0.0}
{"conformer": "2", "shape": "C4-C5-C6-C7 90°; C5-C6-C7-N8 -97°; C6-C7-C9-O10 6°; C7-C9-O11-H22 -1°; hydrogen bond O11-H···N8 1.97 Å", "delta_e_kj_per_mol": 7.3}
{"conformer": "3", "shape": "C4-C5-C6-C7 -64°; C5-C6-C7-N8 104°; C6-C7-C9-O10 173°; C7-C9-O11-H22 180°", "delta_e_kj_per_mol": 13.9}
{"conformer": "4", "shape": "C4-C5-C6-C7 104°; C5-C6-C7-N8 102°; C6-C7-C9-O10 -10°; C7-C9-O11-H22 179°", "delta_e_kj_per_mol": 14.5}
{"conformer": "5", "shape": "C4-C5-C6-C7 -102°; C5-C6-C7-N8 -103°; C6-C7-C9-O10 12°; C7-C9-O11-H22 -179°", "delta_e_kj_per_mol": 14.6}